Enthalpies of isomers (computed, isolated molecules, 298.15 K)

C16H21N3O3 (±0.3 kcal/mol)

| isomer | ΔH relative to the lowest isomer listed (kcal/mol) |
| --- | --- |
| O=C(N[C@@H]1C[C@@H]2OC[C@@H]3CCCCC[C@]32O1)c1ccncn1 | 0.0 |
| O=C(N[C@@H]1C[C@@H]2OC[C@@H]3CCCCC[C@@]32O1)c1ccncn1 | 20.8 |
| O=C(N[C@@H]1C[C@@H]2OC[C@H]3CCCCC[C@@]32O1)c1ccncn1 | 30.6 |
| O=C(N[C@@H]1C[C@H]2OC[C@@H]3CCCCC[C@]32O1)c1ccncn1 | 31.0 |

C14H18O3 (±0.3 kcal/mol)

| isomer | ΔH relative to the lowest isomer listed (kcal/mol) |
| --- | --- |
| Oc1ccccc1OC[C@@H]1CC[C@@H]2O[C@@H]2CC1 | 0.0 |
| Oc1ccccc1OC[C@H]1CC[C@@H]2O[C@@H]2CC1 | 0.6 |
| Oc1ccccc1OCC1CC[C@@H]2O[C@H]2CC1 | 17.7 |

C7H12O2S (±0.5 kcal/mol)

| isomer | ΔH relative to the lowest isomer listed (kcal/mol) |
| --- | --- |
| CC(=O)O[C@@H]1CCC[C@H]1S | 0.0 |
| CS[C@@H]1CCCO[C@@H]1C=O | 26.5 |
| CCCC(=O)SC[C@@H]1CO1 | 34.4 |
| C=CC/C=C/CS(C)(=O)=O | 43.1 |
| C#CC(C)(C)CS(C)(=O)=O | 54.9 |

C8H12N6O5 (±0.3 kcal/mol)

| isomer | ΔH relative to the lowest isomer listed (kcal/mol) |
| --- | --- |
| CO[C@@]1([N+](=O)[O-])CCN[C@H](NC(=O)c2nnon2)C1 | 0.0 |
| CO[C@@]1([N+](=O)[O-])CCN[C@@H](NC(=O)c2nnon2)C1 | 1.4 |

C8H12F3NO3 (±0.2 kcal/mol)

| isomer | ΔH relative to the lowest isomer listed (kcal/mol) |
| --- | --- |
| CC(C)(C)/C=N/OC(=O)COC(F)(F)F | 0.0 |
| CC(C)(C)/C=N\OC(=O)COC(F)(F)F | 2.6 |

C11H15N5O3 (±0.3 kcal/mol)

| isomer | ΔH relative to the lowest isomer listed (kcal/mol) |
| --- | --- |
| CC(C)[C@@H]1C[C@@H]([N+](=O)[O-])Nc2c(C(N)=O)ncnc21 | 0.0 |
| CC(C)[C@@H]1C[C@H]([N+](=O)[O-])Nc2c(C(N)=O)ncnc21 | 3.0 |

C11H8BrNO (±0.6 kcal/mol)

| isomer | ΔH relative to the lowest isomer listed (kcal/mol) |
| --- | --- |
| NC(=O)c1ccc2cccc(Br)c2c1 | 0.0 |
| NC(=O)c1cccc2ccc(Br)cc12 | 2.0 |
| CC(=O)c1ccc2ccc(Br)nc2c1 | 14.8 |
| CC(=O)c1ccc2ccc(Br)cc2n1 | 15.0 |
| N#Cc1ccc([C@@H](C=O)/C=C\Br)cc1 | 48.2 |

C12H15NO2 (±0.2 kcal/mol)

| isomer | ΔH relative to the lowest isomer listed (kcal/mol) |
| --- | --- |
| Cc1ccc([C@@H]2CC[C@H]([N+](=O)[O-])C2)cc1 | 0.0 |
| Cc1ccc([C@@H]2CC[C@@H]([N+](=O)[O-])C2)cc1 | 0.4 |